Effects of one substituent, calculated (isolated molecules, 298.15 K, ±2 kJ/mol)

Bond dissociation enthalpy

substituent      molecule               product                        bond dissociation enthalpy (kJ/mol)
isopropenyl      C=C(C)C(Cl)CBr         C=C(C)[C](Cl)CBr + [H]         353
4-cyanophenyl    N#Cc1ccc(C(Cl)CBr)cc1  N#Cc1ccc([C](Cl)CBr)cc1 + [H]  355
ethynyl          C#CC(Cl)CBr            C#C[C](Cl)CBr + [H]            356
methylsulfonyl   CS(=O)(=O)C(Cl)CBr     CS(=O)(=O)[C](Cl)CBr + [H]     389
trifluoromethyl  FC(F)(F)C(Cl)CBr       FC(F)(F)[C](Cl)CBr + [H]       398
H                ClCCBr                 Cl[CH]CBr + [H]                401

substituent      molecule               product                         bond dissociation enthalpy (kJ/mol)
aminomethyl      CSN1CCOC(CN)C1         CSN1[CH]C(CN)OCC1 + [H]         385
mercapto         CSN1CCOC(S)C1          CSN1[CH]C(S)OCC1 + [H]          387
dimethylamino    CSN1CCOC(N(C)C)C1      CSN1[CH]C(N(C)C)OCC1 + [H]      388
methylthio       CSC1CN(SC)CCO1         CSC1[CH]N(SC)CCO1 + [H]         389
tert-butyl       CSN1CCOC(C(C)(C)C)C1   CSN1[CH]C(C(C)(C)C)OCC1 + [H]   390
acetoxy          CSN1CCOC(OC(C)=O)C1    CSN1[CH]C(OC(C)=O)OCC1 + [H]    390
cyano            CSN1CCOC(C#N)C1        CSN1[CH]C(C#N)OCC1 + [H]        391
amino            CSN1CCOC(N)C1          CSN1[CH]C(N)OCC1 + [H]          391
acetyl           CSN1CCOC(C(C)=O)C1     CSN1[CH]C(C(C)=O)OCC1 + [H]     391
isopropyl        CSN1CCOC(C(C)C)C1      CSN1[CH]C(C(C)C)OCC1 + [H]      392
formyl           CSN1CCOC(C=O)C1        CSN1[CH]C(C=O)OCC1 + [H]        392
acetamido        CSN1CCOC(NC(C)=O)C1    CSN1[CH]C(NC(C)=O)OCC1 + [H]    392
benzyl           CSN1CCOC(Cc2ccccc2)C1  CSN1[CH]C(Cc2ccccc2)OCC1 + [H]  392
cyclopropyl      CSN1CCOC(C2CC2)C1      CSN1[CH]C(C2CC2)OCC1 + [H]      393
H                CSN1CCOCC1             CSN1[CH]COCC1 + [H]             393
methyl           CSN1CCOC(C)C1          CSN1[CH]C(C)OCC1 + [H]          393
carboxy          CSN1CCOC(C(=O)O)C1     CSN1[CH]C(C(=O)O)OCC1 + [H]     393
carbamoyl        CSN1CCOC(C(N)=O)C1     CSN1[CH]C(C(N)=O)OCC1 + [H]     393
methoxycarbonyl  COC(=O)C1CN(SC)CCO1    COC(=O)C1[CH]N(SC)CCO1 + [H]    393
ethyl            CCC1CN(SC)CCO1         CCC1[CH]N(SC)CCO1 + [H]         395
vinyl            C=CC1CN(SC)CCO1        C=CC1[CH]N(SC)CCO1 + [H]        395
phenyl           CSN1CCOC(c2ccccc2)C1   CSN1[CH]C(c2ccccc2)OCC1 + [H]   395
trifluoromethyl  CSN1CCOC(C(F)(F)F)C1   CSN1[CH]C(C(F)(F)F)OCC1 + [H]   396
ethynyl          C#CC1CN(SC)CCO1        C#CC1[CH]N(SC)CCO1 + [H]        396
hydroxymethyl    CSN1CCOC(CO)C1         CSN1[CH]C(CO)OCC1 + [H]         397
hydroxy          CSN1CCOC(O)C1          CSN1[CH]C(O)OCC1 + [H]          397

Deprotonation enthalpy

substituent      molecule                    product                        deprotonation enthalpy (kJ/mol)
nitro            CSN1CCC([N+](=O)[O-])CC1=O  CSN1CC[C-]([N+](=O)[O-])CC1=O  1451
formyl           CSN1CCC(C=O)CC1=O           CSN1CC[C-](C=O)CC1=O           1472
acetyl           CSN1CCC(C(C)=O)CC1=O        CSN1CC[C-](C(C)=O)CC1=O        1491
carboxy          CSN1CCC(C(=O)O)CC1=O        CSN1CC[C-](C(=O)O)CC1=O        1494
methylsulfonyl   CSN1CCC(S(C)(=O)=O)CC1=O    CSN1CC[C-](S(C)(=O)=O)CC1=O    1499
methoxycarbonyl  COC(=O)C1CCN(SC)C(=O)C1     COC(=O)[C-]1CCN(SC)C(=O)C1     1506
cyano            CSN1CCC(C#N)CC1=O           CSN1CC[C-](C#N)CC1=O           1515
carbamoyl        CSN1CCC(C(N)=O)CC1=O        CSN1CC[C-](C(N)=O)CC1=O        1523